## Conformers, computed (isolated molecules, atoms numbered as in the SMILES, hydrogens last, machine-learned potential, ±0.1 kcal/mol)

### CC#CC/N=C/B(O)O

conformer	shape	energy above the lowest (kcal/mol)
1	C3-C4-N5-C6 0°; N5-C6-B7-O8 179°; C6-B7-O8-H16 -180°; C6-B7-O9-H17 0°; hydrogen bond O9-H···N5 2.27 Å	0.00
2	C3-C4-N5-C6 -119°; N5-C6-B7-O8 -1°; C6-B7-O8-H16 0°; C6-B7-O9-H17 0°; hydrogen bond O8-H···N5 2.28 Å	4.40
3	C3-C4-N5-C6 -118°; N5-C6-B7-O8 -1°; C6-B7-O8-H16 0°; C6-B7-O9-H17 0°; hydrogen bond O8-H···N5 2.27 Å	4.41
4	C3-C4-N5-C6 -120°; N5-C6-B7-O8 1°; C6-B7-O8-H16 -180°; C6-B7-O9-H17 -180°	9.84

### CC(=O)[C@H]1CC[C@H]([C@@H](C)O)C[C@H](F)C1

conformer	shape	energy above the lowest (kcal/mol)
1	C1-C2-C4-C5 55°; C6-C7-C8-C9 177°; C7-C8-O10-H28 -177°	0.00
2	C1-C2-C4-C5 59°; C6-C7-C8-C9 174°; C7-C8-O10-H28 -71°	0.14
3	C1-C2-C4-C5 78°; C6-C7-C8-C9 -57°; C7-C8-O10-H28 -175°	0.52
4	C1-C2-C4-C5 162°; C6-C7-C8-C9 167°; C7-C8-O10-H28 180°	0.64
5	C1-C2-C4-C5 148°; C6-C7-C8-C9 60°; C7-C8-O10-H28 -176°	0.97

### CC(=O)[C@H]1CC[C@H]([C@@H](C)O)C[C@@H](F)C1

conformer	shape	energy above the lowest (kcal/mol)
1	C1-C2-C4-C5 154°; C6-C7-C8-C9 168°; C7-C8-O10-H28 -178°	0.00
2	C1-C2-C4-C5 -55°; C6-C7-C8-C9 -57°; C7-C8-O10-H28 63°	0.24
3	C1-C2-C4-C5 153°; C6-C7-C8-C9 164°; C7-C8-O10-H28 -177°	0.31
4	C1-C2-C4-C5 154°; C6-C7-C8-C9 167°; C7-C8-O10-H28 -78°	0.65
5	C1-C2-C4-C5 154°; C6-C7-C8-C9 52°; C7-C8-O10-H28 -73°	1.07

### NC(=O)/C=N\OC(=O)C[C@H]1CO1

conformer	shape	energy above the lowest (kcal/mol)
1	H13-N1-C2-O3 173°; N1-C2-C4-N5 37°; C4-N5-O6-C7 -152°; N5-O6-C7-O8 6°; O6-C7-C9-C10 -89°; hydrogen bond N1-H···O12 2.07 Å	0.00
2	H13-N1-C2-O3 1°; N1-C2-C4-N5 -19°; C4-N5-O6-C7 172°; N5-O6-C7-O8 -2°; O6-C7-C9-C10 72°; hydrogen bond N1-H···O12 2.13 Å	0.09
3	H13-N1-C2-O3 -177°; N1-C2-C4-N5 -4°; C4-N5-O6-C7 -178°; N5-O6-C7-O8 -179°; O6-C7-C9-C10 -180°	1.13
4	H13-N1-C2-O3 -179°; N1-C2-C4-N5 -1°; C4-N5-O6-C7 -178°; N5-O6-C7-O8 -177°; O6-C7-C9-C10 173°	1.37

### O=[N+]([O-])[C@H]1CC[C@@H](C(F)(F)F)C1

conformer	shape	energy above the lowest (kcal/mol)
1	O1-N2-C4-C5 -53°; C6-C7-C8-F9 59°	0.00
2	O1-N2-C4-C5 -43°; C6-C7-C8-F9 178°	0.03

### N[C@]1(O)N[C@H]1C(=O)N[C@H]1CNCO1

conformer	shape	energy above the lowest (kcal/mol)
1	H14-N1-C2-O3 81°; N1-C2-O3-H16 169°; N4-C5-C6-O7 31°; C5-C6-N8-C9 -170°; C6-N8-C9-C10 -49°; hydrogen bond O3-H···O7 1.89 Å; hydrogen bond N11-H···O7 2.16 Å	0.00
2	H14-N1-C2-O3 -38°; N1-C2-O3-H16 168°; N4-C5-C6-O7 34°; C5-C6-N8-C9 177°; C6-N8-C9-C10 66°; hydrogen bond O3-H···O7 1.87 Å	1.08
3	H14-N1-C2-O3 -65°; N1-C2-O3-H16 170°; N4-C5-C6-O7 173°; C5-C6-N8-C9 143°; C6-N8-C9-C10 164°; hydrogen bond O3-H···O13 2.06 Å; hydrogen bond N8-H···N4 2.10 Å	1.12
4	H14-N1-C2-O3 57°; N1-C2-O3-H16 168°; N4-C5-C6-O7 50°; C5-C6-N8-C9 5°; C6-N8-C9-C10 168°; hydrogen bond O3-H···O7 1.83 Å	3.75
5	H14-N1-C2-O3 166°; N1-C2-O3-H16 74°; N4-C5-C6-O7 -21°; C5-C6-N8-C9 -29°; C6-N8-C9-C10 175°; hydrogen bond O3-H···O13 1.94 Å	4.38